## Calculated bonds broken and formed (isolated molecules, 298.15 K, bond dissociation enthalpies in kcal/mol, from a machine-learned potential, ±0.5 kcal/mol)

FC1CC1OC(F)(F)F + hydrogen bromide, Br -> FC(F)(F)OC1CC1Br + hydrogen fluoride, F
Broken: C-F in FC1CC1OC(F)(F)F 118.3, Br-H in hydrogen bromide, Br 87.2
Formed: C-Br in FC(F)(F)OC1CC1Br 76.6, F-H in hydrogen fluoride, F 136.3
ΔH = 205.5 - 212.9 = -7.4 kcal/mol

CC(=NO)C(N)=O + water, O -> hydroxylamine, NO + CC(C=O)=NO
Broken: N-C in CC(=NO)C(N)=O 102.2, O-H in water, O 118.6
Formed: N-O in hydroxylamine, NO 63.6, C-H in CC(C=O)=NO 93.1
ΔH = 220.8 - 156.7 = 64.1 kcal/mol

COC(=O)C=S + hydrogen peroxide, OO -> methyl hydroperoxide, COO + O=C(O)C=S
Broken: O-C in COC(=O)C=S 77.0, O-O in hydrogen peroxide, OO 50.1
Formed: O-O in methyl hydroperoxide, COO 44.1, C-O in O=C(O)C=S 86.9
ΔH = 127.1 - 131.0 = -3.9 kcal/mol